**Calculated geometry (isolated molecules, Å, at the energy minimum)**

22
C9H9FN2O
H -2.350 0.171 1.672
N -0.575 0.309 -3.521
H -0.948 1.135 -3.972
C -0.076 -1.012 2.183
H 3.045 0.502 0.490
C -0.242 -0.023 1.209
H -2.341 -0.204 -2.536
C 2.158 0.080 0.938
H 0.385 0.537 -3.298
F 3.504 -1.352 2.215
C -1.621 0.388 0.893
C -1.337 1.211 -1.310
H -0.947 -1.427 2.672
C -1.308 0.055 -2.303
H 1.329 -2.249 3.265
C 1.185 -1.478 2.523
N -2.076 0.932 -0.163
C 2.280 -0.920 1.888
H 0.788 1.332 -0.115
H -0.887 -0.811 -1.788
O -0.856 2.297 -1.542
C 0.890 0.528 0.598

Structure: NCC(=O)/N=C\c1ccc(F)cc1

25
C8H14N2O
H -0.770 -2.512 -2.747
H 1.305 0.420 1.165
H 1.571 2.747 1.991
C 0.658 1.146 0.671
C 0.665 2.477 1.454
C -0.806 0.943 1.127
C 0.748 -0.122 -1.513
N -0.960 -3.146 -1.981
H -1.921 -3.448 -2.055
H -1.247 -1.467 -0.661
H -0.216 1.449 3.173
H -1.331 2.659 2.512
O 0.148 -0.237 -2.562
H 0.373 3.305 0.806
C -0.541 1.954 2.265
C -0.741 -2.435 -0.725
H -1.094 -3.061 0.094
H 2.011 1.470 -0.962
H 0.343 1.936 -1.314
C 0.964 1.194 -0.814
H -1.500 1.350 0.389
H 1.314 -3.100 -0.218
H -1.125 -0.061 1.400
N 1.405 -1.211 -0.911
C 0.746 -2.249 -0.584

Structure: NC/C=N\C(=O)CC1CCC1

19
C5H10N2O2
H -0.909 1.541 -1.785
N 1.483 0.030 0.930
H 1.513 2.043 -1.499
O 0.175 1.894 0.770
C 1.120 1.053 -1.266
C -0.499 -1.320 1.673
H 0.076 0.965 -3.133
H 1.615 -1.561 2.141
C 0.946 -0.923 1.566
O -0.625 -0.509 -1.953
H -0.954 -0.607 -1.043
H -1.447 0.406 1.125
N -1.405 -0.562 0.827
H -0.560 -2.374 1.395
H -0.741 -1.273 2.743
C 0.829 1.033 0.215
H -2.337 -0.949 0.892
C -0.148 0.811 -2.080
H 1.866 0.302 -1.518

Structure: NC/C=N\C(=O)CCO

16
C4H8N2OS
C -0.066 -0.653 -2.099
C -0.074 0.610 -1.266
O -0.969 1.423 -1.348
H -1.564 0.621 0.756
N -1.019 -0.116 1.186
H 0.628 -0.508 -2.927
C 1.227 0.811 0.697
H 0.691 -0.381 2.335
C 0.221 0.401 1.735
H -1.578 -0.524 1.922
H -1.066 -0.786 -2.501
H 0.101 1.265 2.403
S 0.504 -2.139 -1.239
H -0.326 -1.992 -0.198
N 1.097 0.861 -0.558
H 2.193 1.107 1.103

Structure: NC/C=N\C(=O)CS

18
C4H10N2OSi
H 1.277 -0.185 2.597
C 1.896 0.855 0.111
H 3.245 1.194 2.464
H 3.277 -1.037 1.555
H -0.751 -0.141 -2.320
H 2.783 1.125 -0.459
H -2.946 -1.124 -1.654
H -3.035 0.603 -1.484
H 1.292 1.742 0.303
C -1.094 -0.197 -1.282
H -2.617 -1.298 0.698
N -0.265 -0.183 -0.318
O 1.596 -0.925 -1.458
C -2.574 -0.290 -1.054
C 1.109 -0.150 -0.668
H -2.630 0.299 0.879
N -3.013 -0.449 0.315
Si 2.449 0.161 1.775

Structure: NC/C=N/C(=O)C[SiH3]